**Electron affinities of radicals (computed, isolated molecules, 298.15 K, ±0.02 eV)**

radical	anion	electron affinity (eV)
C1CSCC2[N]CC2C1	C1CSCC2[N-]CC2C1	0.912
O=C(O)[C]1NC1CF	O=C(O)[C-]1NC1CF	2.035
[O]C(=O)C1NC1CF	O=C([O-])C1NC1CF	3.973